Bond dissociation enthalpies of CC(CCl)CC1CC1, computed (gas phase, 298.15 K, ±0.5 kcal/mol)

bond	radicals formed	bond dissociation enthalpy (kcal/mol)
C-C	C[CH]CCl + [CH2]C1CC1	84.6
C-Cl	[CH2]C(C)CC1CC1 + [Cl] (chlorine atom)	86.3
C-C	[CH3] (methyl radical) + ClC[CH]CC1CC1	87.8
C-C	C[CH]CC1CC1 + [CH2]Cl	88.2
C-H	C[C](CCl)CC1CC1 + [H] (hydrogen atom)	95.1
C-H	CC([CH]C1CC1)CCl + [H] (hydrogen atom)	97.6
C-H	CC([CH]Cl)CC1CC1 + [H] (hydrogen atom)	98.2
C-C	[CH2]C(C)CCl + [CH]1CC1	99.1
C-H	[CH2]C(CCl)CC1CC1 + [H] (hydrogen atom)	102.1
C-H	CC(CCl)C[C]1CC1 + [H] (hydrogen atom)	106.0
C-H	CC(CCl)CC1[CH]C1 + [H] (hydrogen atom)	108.6